# Computed vibrations (gas phase, harmonic)

## C=C(CO/C=C/C(C)=O)C(C)C, C10H16O2

Frequencies (harmonic, cm-1): 31, 37, 57, 90, 108, 112, 149, 181, 214, 228, 286, 296, 344, 351, 375, 402, 453, 487, 563, 586, 607, 668, 717, 776, 820, 920, 931, 933, 954, 964, 978, 986, 1002, 1011, 1038, 1048, 1122, 1152, 1181, 1194, 1265, 1273, 1288, 1338, 1344, 1354, 1382, 1400, 1402, 1410, 1420, 1463, 1474, 1485, 1498, 1499, 1508, 1516, 1526, 1652, 1700, 1751, 3018, 3032, 3034, 3039, 3041, 3075, 3107, 3110, 3112, 3118, 3120, 3153, 3166, 3210, 3212, 3244
Zero-point energy: 6.577 eV
Entropy at 298.15 K (vibrations below 60 cm^-1 counted as 60): 494.8 J/(mol K)
Rotational constants (GHz): 2.315, 0.332, 0.318

## C=C(CO/C=C\C(C)=O)C1CC1, C10H14O2

Frequencies (harmonic, cm-1): 31, 34, 50, 72, 103, 142, 187, 200, 254, 303, 319, 339, 395, 402, 490, 517, 608, 641, 719, 739, 758, 801, 803, 805, 838, 922, 933, 949, 956, 965, 984, 1026, 1050, 1056, 1071, 1086, 1117, 1125, 1131, 1203, 1222, 1247, 1281, 1283, 1318, 1389, 1400, 1427, 1447, 1461, 1469, 1474, 1481, 1503, 1516, 1684, 1700, 1723, 3041, 3052, 3110, 3125, 3144, 3146, 3148, 3150, 3157, 3165, 3209, 3235, 3240, 3249
Zero-point energy: 5.971 eV
Entropy at 298.15 K (vibrations below 60 cm^-1 counted as 60): 473.6 J/(mol K)
Rotational constants (GHz): 1.543, 0.545, 0.475

## C=C(CO/C=C/C(C)=O)CC(=O)O, C9H12O4

Frequencies (harmonic, cm-1): 22, 28, 41, 61, 93, 114, 117, 145, 191, 209, 225, 338, 360, 385, 413, 484, 507, 538, 578, 585, 637, 657, 675, 724, 821, 882, 915, 940, 953, 955, 966, 1000, 1002, 1016, 1045, 1059, 1162, 1182, 1224, 1263, 1271, 1297, 1336, 1345, 1357, 1400, 1400, 1419, 1452, 1474, 1475, 1485, 1512, 1653, 1716, 1751, 1816, 3038, 3042, 3062, 3094, 3111, 3111, 3149, 3166, 3209, 3212, 3239, 3771
Zero-point energy: 5.448 eV
Entropy at 298.15 K (vibrations below 60 cm^-1 counted as 60): 505.0 J/(mol K)
Rotational constants (GHz): 1.400, 0.317, 0.294

## C=C(CO/C=C\C(C)=O)CC(=O)O, C9H12O4

Frequencies (harmonic, cm-1): 32, 68, 78, 98, 106, 122, 138, 155, 170, 256, 317, 324, 360, 365, 403, 449, 512, 572, 607, 620, 661, 714, 752, 769, 779, 855, 889, 918, 940, 956, 964, 978, 996, 1020, 1046, 1069, 1137, 1170, 1215, 1260, 1270, 1317, 1324, 1331, 1390, 1394, 1428, 1457, 1468, 1476, 1482, 1485, 1506, 1658, 1703, 1742, 1803, 3044, 3045, 3068, 3114, 3120, 3136, 3138, 3146, 3168, 3203, 3237, 3566
Zero-point energy: 5.459 eV
Entropy at 298.15 K (vibrations below 60 cm^-1 counted as 60): 486.7 J/(mol K)
Rotational constants (GHz): 1.368, 0.579, 0.492

## C=C(CO/C=C\C(C)=O)N(C)C, C9H15NO2

Frequencies (harmonic, cm-1): 18, 35, 63, 80, 115, 149, 188, 195, 212, 250, 266, 322, 337, 348, 385, 436, 468, 514, 532, 609, 652, 729, 755, 767, 800, 801, 827, 935, 960, 969, 1018, 1045, 1050, 1076, 1087, 1122, 1126, 1174, 1240, 1267, 1282, 1289, 1313, 1386, 1398, 1422, 1443, 1451, 1456, 1469, 1482, 1487, 1497, 1502, 1512, 1518, 1537, 1672, 1686, 1723, 2976, 2983, 3051, 3064, 3089, 3100, 3121, 3124, 3136, 3151, 3156, 3164, 3176, 3210, 3267
Zero-point energy: 6.275 eV
Entropy at 298.15 K (vibrations below 60 cm^-1 counted as 60): 486.4 J/(mol K)
Rotational constants (GHz): 1.707, 0.456, 0.432